## Calculated bond strengths (gas phase, 298.15 K, some bonds left out, from a machine-learned potential, ±0.5 kcal/mol)

### Nc1cnccc1O

| bond | radicals formed | bond dissociation enthalpy (kcal/mol) |
| --- | --- | --- |
| O-H | Nc1cnccc1[O] + hydrogen atom, [H] | 81.6 |
| N-H | [NH]c1cnccc1O + hydrogen atom, [H] | 84.8 |
| C-N | amino radical, [NH2] + Oc1[c]cncc1 | 104.8 |
| C-H | Nc1[c]nccc1O + hydrogen atom, [H] | 106.6 |
| C-H | Nc1cn[c]cc1O + hydrogen atom, [H] | 107.7 |
| C-O | Nc1[c]ccnc1 + hydroxyl radical, [OH] | 113.0 |
| C-H | Nc1cnc[c]c1O + hydrogen atom, [H] | 113.6 |

### CC(=O)OCC(O)CS

| bond | radicals formed | bond dissociation enthalpy (kcal/mol) |
| --- | --- | --- |
| C-S | [CH2]C(O)COC(C)=O + sulfanyl radical, [SH] | 77.2 |
| C-C | CC(=O)OC[CH]O + [CH2]S | 78.3 |
| C-C | [CH2]OC(C)=O + O[CH]CS | 86.4 |
| S-H | CC(=O)OCC(O)C[S] + hydrogen atom, [H] | 88.0 |
| C-O | CC([O])=O + [CH2]C(O)CS | 90.3 |
| C-H | CC(=O)OC[C](O)CS + hydrogen atom, [H] | 91.4 |
| C-H | CC(=O)OCC(O)[CH]S + hydrogen atom, [H] | 94.6 |
| C-C | methyl radical, [CH3] + O=[C]OCC(O)CS | 95.2 |
| C-O | CC(=O)OC[CH]CS + hydroxyl radical, [OH] | 97.4 |
| C-H | [CH2]C(=O)OCC(O)CS + hydrogen atom, [H] | 99.3 |
| C-O | acetyl radical, C[C]=O + [O]CC(O)CS | 100.6 |
| C-H | CC(=O)O[CH]C(O)CS + hydrogen atom, [H] | 100.7 |
| O-H | CC(=O)OCC([O])CS + hydrogen atom, [H] | 109.0 |

### NN1CCOC([N+](=O)[O-])C1

| bond | radicals formed | bond dissociation enthalpy (kcal/mol) |
| --- | --- | --- |
| C-N | NN1C[CH]OCC1 + O=[N+][O-] | 59.8 |
| N-N | amino radical, [NH2] + O=[N+]([O-])C1C[N]CCO1 | 65.1 |
| N-H | [NH]N1CCOC([N+](=O)[O-])C1 + hydrogen atom, [H] | 83.4 |
| C-H | NN1[CH]C([N+](=O)[O-])OCC1 + hydrogen atom, [H] | 94.7 |
| C-H | NN1[CH]COC([N+](=O)[O-])C1 + hydrogen atom, [H] | 94.9 |
| C-H | NN1C[CH]OC([N+](=O)[O-])C1 + hydrogen atom, [H] | 99.6 |